## Geometry, computed (gas phase, Å, at the energy minimum)

### CC(C)(C)N1CCO[C@H](CO)C1, C9H19NO2

31
C9H19NO2
C 1.4841 1.9300 0.7080
C 0.8493 1.4080 -0.5853
C 0.1649 2.5652 -1.3120
C 1.9470 0.8733 -1.5045
N -0.1479 0.3331 -0.3597
C -1.3153 0.7406 0.4140
C -2.3414 -0.3733 0.4108
O -1.8072 -1.5590 0.9708
C -0.6563 -1.9723 0.2461
C -0.1791 -3.2378 0.9200
O -1.1901 -4.2239 0.9321
C 0.3961 -0.8799 0.2425
H 2.2019 2.7170 0.4756
H 2.0176 1.1416 1.2383
H 0.7358 2.3515 1.3788
H -0.5261 3.1079 -0.6696
H -0.3790 2.1956 -2.1810
H 0.9180 3.2765 -1.6487
H 2.5812 1.6978 -1.8278
H 2.5897 0.1493 -1.0069
H 1.5068 0.4058 -2.3849
H -1.0610 0.9760 1.4588
H -1.7689 1.6214 -0.0344
H -3.2021 -0.1025 1.0190
H -2.6696 -0.5655 -0.6163
H -0.9506 -2.1917 -0.7875
H 0.6666 -3.6545 0.3749
H 0.1463 -2.9995 1.9380
H -1.9852 -3.7848 1.2477
H 0.7266 -0.7165 1.2807
H 1.2476 -1.2294 -0.3373

Rotational constants (GHz): 1.815, 0.529, 0.461

### CC(C)(C)N1CCO[C@H](Cl)C1, C8H16ClNO

27
C8H16ClNO
C 0.8652 2.1054 -0.3978
C 0.4341 0.7232 -0.8851
C 1.6207 0.1027 -1.6211
C -0.7453 0.8704 -1.8517
N 0.1193 -0.1144 0.2958
C -0.9369 0.3961 1.1589
C -0.9618 -0.4129 2.4367
O -1.1935 -1.7952 2.1713
C -0.3003 -2.3208 1.2631
Cl 1.3491 -2.5267 2.0029
C -0.1866 -1.4990 -0.0085
H 1.2588 2.6781 -1.2366
H 0.0372 2.6752 0.0201
H 1.6445 2.0112 0.3578
H 1.3525 -0.8133 -2.1447
H 2.4253 -0.1168 -0.9198
H 1.9882 0.8045 -2.3687
H -0.4548 1.4921 -2.6988
H -1.0636 -0.0954 -2.2446
H -1.5998 1.3454 -1.3697
H -1.9280 0.3429 0.6814
H -0.7395 1.4327 1.4210
H -0.0134 -0.3034 2.9661
H -1.7794 -0.1009 3.0814
H -0.6279 -3.3315 1.0436
H 0.5894 -1.9395 -0.6259
H -1.1536 -1.6103 -0.5273

Rotational constants (GHz): 1.555, 0.658, 0.572